**Reaction enthalpies from bond strengths, calculated (gas phase, 298.15 K, bond dissociation enthalpies in kJ/mol, from a machine-learned potential, ±2 kJ/mol)**

C#Cc1ncccc1CC#N + Cl (hydrogen chloride) → N#CCCl + C#Cc1ccccn1 (2-ethynylpyridine); broken C-C in C#Cc1ncccc1CC#N 400.1, Cl-H in Cl (hydrogen chloride) 431.1; formed C-Cl in N#CCCl 297.3, C-H in C#Cc1ccccn1 (2-ethynylpyridine) 476.3; ΔH 831.2 - 773.6 = 57.6 kJ/mol